## Computed conformers (isolated molecules, atoms numbered as in the SMILES, hydrogens last, ±0.004 eV)

### C[Si](C)(C)[C@H]1CSCO[C@@H](C(=O)Oc2cc3ccnnc3nn2)C1

conformer,shape,relative energy (eV)
1,C1-Si2-C5-C6 54°; O9-C10-C11-O12 23°; C10-C11-O13-C14 -174°; C11-O13-C14-C15 -53°,0.000
2,C1-Si2-C5-C6 51°; O9-C10-C11-O12 -136°; C10-C11-O13-C14 166°; C11-O13-C14-C15 106°,0.035
3,C1-Si2-C5-C6 -177°; O9-C10-C11-O12 2°; C10-C11-O13-C14 179°; C11-O13-C14-C15 40°,0.036
4,C1-Si2-C5-C6 64°; O9-C10-C11-O12 -114°; C10-C11-O13-C14 180°; C11-O13-C14-C15 50°,0.047

### CC(C)(C[N+](=O)[O-])[C@]12CNCC[C@]1(S)[C@](N)(C(=O)O)CS2

conformer,shape,relative energy (eV)
1,C1-C2-C4-N5 -27°; C2-C4-N5-O6 -85°; C1-C2-C8-C9 77°; C12-C13-S14-H37 -35°; C13-C15-N16-H38 -177°; C2 on C8 axial; S21 on C8 equatorial; S14 on C13 axial; C15 on C13 equatorial,0.000
2,C1-C2-C4-N5 87°; C2-C4-N5-O6 -86°; C1-C2-C8-C9 -40°; C12-C13-S14-H37 -88°; C13-C15-N16-H38 168°; C2 on C8 axial; S21 on C8 equatorial; S14 on C13 axial; C15 on C13 equatorial,0.047
3,C1-C2-C4-N5 49°; C2-C4-N5-O6 -113°; C1-C2-C8-C9 -145°; C12-C13-S14-H37 -30°; C13-C15-N16-H38 57°; C2 on C8 axial; S21 on C8 equatorial; S14 on C13 axial; C15 on C13 equatorial,0.084
4,C1-C2-C4-N5 -40°; C2-C4-N5-O6 98°; C1-C2-C8-C9 -158°; C12-C13-S14-H37 160°; C13-C15-N16-H38 175°; C2 on C8 axial; S21 on C8 equatorial; S14 on C13 axial; C15 on C13 equatorial,0.088
5,C1-C2-C4-N5 -41°; C2-C4-N5-O6 98°; C1-C2-C8-C9 -158°; C12-C13-S14-H37 159°; C13-C15-N16-H38 174°; C2 on C8 axial; S21 on C8 equatorial; S14 on C13 axial; C15 on C13 equatorial,0.132

### CC(C)(C[N+](=O)[O-])[C@]12CNCC[C@]1(S)[C@@](N)(C(=O)O)CS2

conformer,shape,relative energy (eV)
1,C1-C2-C4-N5 79°; C2-C4-N5-O6 -81°; C1-C2-C8-C9 -35°; C12-C13-S14-H37 -35°; C13-C15-N16-H38 70°; C2 on C8 axial; S21 on C8 equatorial; S14 on C13 axial; C15 on C13 equatorial,0.000
2,C1-C2-C4-N5 -36°; C2-C4-N5-O6 -81°; C1-C2-C8-C9 84°; C12-C13-S14-H37 165°; C13-C15-N16-H38 70°; C2 on C8 axial; S21 on C8 equatorial; S14 on C13 axial; C15 on C13 equatorial,0.010
3,C1-C2-C4-N5 63°; C2-C4-N5-O6 -93°; C1-C2-C8-C9 -155°; C12-C13-S14-H37 165°; C13-C15-N16-H38 -165°; C2 on C8 axial; S21 on C8 equatorial; S14 on C13 axial; C15 on C13 equatorial,0.032
4,C1-C2-C4-N5 -164°; C2-C4-N5-O6 -135°; C1-C2-C8-C9 85°; C12-C13-S14-H37 -32°; C13-C15-N16-H38 -172°; C2 on C8 axial; S21 on C8 equatorial; S14 on C13 axial; C15 on C13 equatorial,0.067
5,C1-C2-C4-N5 169°; C2-C4-N5-O6 -86°; C1-C2-C8-C9 81°; C12-C13-S14-H37 164°; C13-C15-N16-H38 -168°; C2 on C8 axial; S21 on C8 equatorial; S14 on C13 axial; C15 on C13 equatorial,0.093

### CC(C)(C[N+](=O)[O-])[C@]12CNCC[C@@]1(S)[C@](N)(C(=O)O)CS2

conformer,shape,relative energy (eV)
1,C1-C2-C4-N5 -26°; C2-C4-N5-O6 -82°; C1-C2-C8-C9 -65°; C12-C13-S14-H37 -54°; C13-C15-N16-H38 -57°,0.000
2,C1-C2-C4-N5 84°; C2-C4-N5-O6 -80°; C1-C2-C8-C9 -47°; C12-C13-S14-H37 47°; C13-C15-N16-H38 84°,0.076
3,C1-C2-C4-N5 84°; C2-C4-N5-O6 99°; C1-C2-C8-C9 -47°; C12-C13-S14-H37 46°; C13-C15-N16-H38 84°,0.101
4,C1-C2-C4-N5 88°; C2-C4-N5-O6 -78°; C1-C2-C8-C9 -45°; C12-C13-S14-H37 167°; C13-C15-N16-H38 -131°,0.113
5,C1-C2-C4-N5 174°; C2-C4-N5-O6 -79°; C1-C2-C8-C9 71°; C12-C13-S14-H37 47°; C13-C15-N16-H38 -59°,0.117

### CC(C)(C[N+](=O)[O-])[C@]12CNCC[C@@]1(S)[C@@](N)(C(=O)O)CS2

conformer,shape,relative energy (eV)
1,C1-C2-C4-N5 -76°; C2-C4-N5-O6 83°; C1-C2-C8-C9 -64°; C12-C13-S14-H37 59°; C13-C15-N16-H38 52°,0.000
2,C1-C2-C4-N5 -35°; C2-C4-N5-O6 -81°; C1-C2-C8-C9 65°; C12-C13-S14-H37 64°; C13-C15-N16-H38 48°,0.093
3,C1-C2-C4-N5 -34°; C2-C4-N5-O6 -82°; C1-C2-C8-C9 65°; C12-C13-S14-H37 63°; C13-C15-N16-H38 -171°,0.118
4,C1-C2-C4-N5 -65°; C2-C4-N5-O6 -96°; C1-C2-C8-C9 49°; C12-C13-S14-H37 -63°; C13-C15-N16-H38 19°; hydrogen bond O19-H···N16 1.82 Å,0.155
5,C1-C2-C4-N5 49°; C2-C4-N5-O6 82°; C1-C2-C8-C9 -58°; C12-C13-S14-H37 54°; C13-C15-N16-H38 -180°,0.180

### OCCc1csnn1

conformer,shape,relative energy (eV)
1,H9-O1-C2-C3 57°; O1-C2-C3-C4 -71°; C2-C3-C4-C5 -140°; hydrogen bond O1-H···N8 2.10 Å,0.000
2,H9-O1-C2-C3 71°; O1-C2-C3-C4 -63°; C2-C3-C4-C5 109°,0.056
3,H9-O1-C2-C3 173°; O1-C2-C3-C4 -67°; C2-C3-C4-C5 78°,0.061
4,H9-O1-C2-C3 -67°; O1-C2-C3-C4 -64°; C2-C3-C4-C5 23°,0.079
5,H9-O1-C2-C3 176°; O1-C2-C3-C4 -180°; C2-C3-C4-C5 -114°,0.093

14
OCCc1csnn1 conformer 1, 0.000 eV
O 1.961 -1.255 0.412
C 1.511 -0.002 0.876
C -0.008 0.061 1.013
C -0.705 0.074 -0.312
C -1.797 0.818 -0.680
S -2.172 0.455 -2.281
N -0.909 -0.635 -2.427
N -0.245 -0.723 -1.327
H 1.518 -1.419 -0.429
H 1.964 0.143 1.854
H 1.854 0.808 0.223
H -0.290 0.956 1.568
H -0.335 -0.805 1.592
H -2.346 1.525 -0.083

14
OCCc1csnn1 conformer 2, 0.056 eV
O 0.854 0.434 1.938
C -0.441 0.768 1.471
C -0.962 -0.241 0.452
C -0.118 -0.260 -0.780
C 0.741 -1.245 -1.193
S 1.479 -0.742 -2.623
N 0.657 0.728 -2.628
N -0.126 0.827 -1.615
H 1.479 0.593 1.227
H -1.085 0.766 2.347
H -0.456 1.769 1.036
H -0.972 -1.232 0.904
H -1.985 0.024 0.182
H 0.936 -2.190 -0.718

14
OCCc1csnn1 conformer 3, 0.061 eV
O 1.962 -0.376 0.184
C 0.880 -1.136 0.706
C -0.278 -1.002 -0.265
C -0.814 0.391 -0.310
C -0.279 1.470 -0.965
S -1.237 2.813 -0.634
N -2.291 1.936 0.340
N -1.937 0.700 0.408
H 2.664 -0.358 0.835
H 1.159 -2.188 0.799
H 0.582 -0.765 1.690
H -1.083 -1.670 0.039
H 0.064 -1.308 -1.254
H 0.608 1.493 -1.573

14
OCCc1csnn1 conformer 4, 0.079 eV
O -1.008 -1.643 -0.890
C -1.525 -0.454 -0.306
C -0.580 0.727 -0.425
C 0.712 0.555 0.310
C 1.323 -0.610 0.698
S 2.753 -0.213 1.493
N 2.513 1.440 1.295
N 1.416 1.676 0.667
H -0.957 -1.514 -1.839
H -2.489 -0.197 -0.751
H -1.696 -0.695 0.743
H -0.374 0.923 -1.481
H -1.071 1.621 -0.038
H 0.982 -1.616 0.523